Geometry, calculated (isolated molecules, Å, at the energy minimum)

C#CC[C@@H](C=C)O/C=C\C(F)F, C9H10F2O

22
C#CC[C@@H](C=C)O/C=C\C(F)F
C 0.55 0.93 3.56
C 1.11 0.52 2.57
C 1.77 0.04 1.36
C 1.10 0.56 0.09
C 1.92 0.22 -1.12
C 1.53 -0.63 -2.07
O -0.19 -0.02 0.05
C -1.09 0.63 -0.73
C -2.32 0.16 -0.95
C -2.79 -1.13 -0.38
F -4.02 -0.97 0.18
F -2.95 -2.06 -1.37
H 0.06 1.29 4.43
H 1.76 -1.05 1.33
H 2.81 0.36 1.37
H 1.00 1.65 0.17
H 2.88 0.71 -1.18
H 0.57 -1.12 -2.03
H 2.17 -0.84 -2.91
H -0.76 1.57 -1.15
H -3.00 0.72 -1.56
H -2.12 -1.55 0.36

Rotational constants (GHz): 1.153, 0.534, 0.402

CN(C)c1ccc2c(C(N)=O)c[nH]c2c1, C11H13N3O

28
CN(C)c1ccc2c(C(N)=O)c[nH]c2c1
C -3.50 -0.01 -1.20
N -2.82 -0.23 0.06
C -3.33 -1.41 0.73
C -1.41 -0.10 0.03
C -0.86 1.09 -0.50
C 0.50 1.31 -0.52
C 1.38 0.35 0.01
C 2.81 0.22 0.16
C 3.91 1.15 -0.15
N 3.54 2.45 -0.37
O 5.07 0.79 -0.22
C 3.03 -1.01 0.73
N 1.84 -1.63 0.95
C 0.81 -0.83 0.52
C -0.57 -1.08 0.54
H -3.34 -0.84 -1.90
H -4.57 0.08 -1.01
H -3.16 0.90 -1.67
H -4.41 -1.33 0.79
H -2.93 -1.47 1.74
H -3.08 -2.34 0.20
H -1.52 1.85 -0.88
H 0.88 2.23 -0.97
H 4.30 3.11 -0.40
H 2.68 2.78 0.04
H 3.97 -1.46 0.99
H 1.73 -2.54 1.36
H -0.94 -2.01 0.93

Rotational constants (GHz): 1.600, 0.318, 0.271

CC(=O)C#CN(Cc1ccccc1)c1ccccc1, C17H15NO

34
CC(=O)C#CN(Cc1ccccc1)c1ccccc1
C -4.16 2.74 -1.25
C -3.62 1.47 -1.86
O -4.00 1.04 -2.93
C -2.60 0.79 -1.10
C -1.75 0.22 -0.45
N -0.81 -0.43 0.23
C -0.35 0.15 1.49
C 1.00 0.82 1.40
C 1.47 1.36 0.21
C 2.70 2.01 0.17
C 3.47 2.12 1.32
C 3.01 1.57 2.51
C 1.79 0.92 2.55
C -0.23 -1.61 -0.29
C -0.71 -2.16 -1.48
C -0.15 -3.32 -1.98
C 0.89 -3.95 -1.31
C 1.38 -3.40 -0.13
C 0.83 -2.23 0.38
H -4.89 3.17 -1.92
H -3.34 3.44 -1.08
H -4.61 2.52 -0.29
H -1.10 0.87 1.78
H -0.33 -0.63 2.25
H 0.88 1.28 -0.69
H 3.06 2.43 -0.76
H 4.43 2.62 1.29
H 3.61 1.64 3.41
H 1.43 0.49 3.48
H -1.52 -1.67 -2.00
H -0.54 -3.74 -2.90
H 1.33 -4.86 -1.71
H 2.19 -3.87 0.39
H 1.24 -1.80 1.28

Rotational constants (GHz): 0.404, 0.274, 0.182

CC(=O)Nc1cccc(CP(C)C)c1, C11H16NOP

30
CC(=O)Nc1cccc(CP(C)C)c1
C -3.34 -1.27 -2.98
C -2.28 -1.19 -1.90
O -2.47 -1.64 -0.78
N -1.13 -0.56 -2.30
C 0.01 -0.25 -1.53
C 0.96 0.57 -2.13
C 2.12 0.90 -1.44
C 2.32 0.43 -0.15
C 1.37 -0.39 0.46
C 1.56 -0.88 1.86
P 0.85 0.18 3.22
C -0.89 0.37 2.66
C 1.48 1.83 2.76
C 0.21 -0.73 -0.24
H -2.91 -1.34 -3.98
H -3.96 -2.14 -2.79
H -3.96 -0.38 -2.92
H -1.12 -0.22 -3.24
H 0.80 0.95 -3.13
H 2.86 1.53 -1.91
H 3.23 0.69 0.39
H 1.12 -1.86 1.99
H 2.62 -0.98 2.09
H -1.38 1.07 3.33
H -0.96 0.74 1.64
H -1.41 -0.59 2.73
H 1.04 2.57 3.43
H 1.24 2.10 1.73
H 2.56 1.87 2.90
H -0.53 -1.37 0.21

Rotational constants (GHz): 0.958, 0.368, 0.292

NC(=O)[SiH2]Cc1ccccc1, C8H11NOSi

22
NC(=O)[SiH2]Cc1ccccc1
N -2.35 -2.05 -0.43
C -2.29 -1.00 0.42
O -3.05 -0.04 0.34
Si -0.99 -0.99 1.82
C -0.10 0.65 1.71
C 0.63 0.77 0.40
C 1.96 0.37 0.29
C 2.63 0.44 -0.93
C 1.96 0.90 -2.06
C 0.63 1.30 -1.96
C -0.03 1.23 -0.74
H -3.01 -2.02 -1.20
H -1.66 -2.77 -0.42
H -0.04 -2.12 1.65
H -1.71 -1.15 3.10
H -0.85 1.43 1.81
H 0.59 0.74 2.55
H 2.49 0.01 1.17
H 3.66 0.14 -1.00
H 2.48 0.96 -3.01
H 0.11 1.66 -2.83
H -1.07 1.53 -0.67

Rotational constants (GHz): 1.613, 0.634, 0.549

C#C[C@H]1CC[C@@H](/C=N/O)CC1, C9H13NO

24
C#C[C@H]1CC[C@@H](/C=N/O)CC1
C 1.13 -2.93 -2.36
C 0.80 -2.32 -1.37
C 0.39 -1.56 -0.19
C 1.43 -0.49 0.17
C 1.01 0.27 1.42
C -0.37 0.92 1.26
C -0.28 2.10 0.34
N -1.10 2.26 -0.62
O -0.82 3.46 -1.31
C -1.41 -0.12 0.84
C -0.98 -0.92 -0.39
H 1.43 -3.46 -3.22
H 0.32 -2.26 0.66
H 2.40 -0.96 0.31
H 1.52 0.19 -0.68
H 1.76 1.03 1.66
H 0.97 -0.42 2.26
H -0.66 1.32 2.24
H 0.50 2.84 0.51
H -1.49 3.46 -1.99
H -1.55 -0.81 1.68
H -2.36 0.37 0.65
H -0.94 -0.27 -1.26
H -1.72 -1.69 -0.60

Rotational constants (GHz): 1.714, 0.677, 0.604